**Computed deprotonation enthalpies of NC(=O)c1cscc1Cc1ccccc1 (isolated molecules, 298.15 K, from a machine-learned potential, ±0.6 kcal/mol)**

ion formed,atom,deprotonation enthalpy (kcal/mol)
[NH-]C(=O)c1cscc1Cc1ccccc1,N,351.0